## Reaction thermochemistry (calculated, gas phase, 298.15 K, from a machine-learned potential, ±3 kJ/mol)

| reaction | type | ΔH (kJ/mol) | ΔG (kJ/mol) |
| --- | --- | --- | --- |
| CN(C)C(C)(C)CC=O + C → CC=O + CN(C)C(C)(C)C | exchange of groups with methane | 10 | -1 |
| CN(C)C(C)(C)CC=O + OO → CN(C)C(C)(C)CC(=O)O + O | oxidation of the C(=O)-H group with hydrogen peroxide | -382 | -373 |
| CN(C)C(C)(C)CC=O + C → CC(C)N(C)C + CCC=O | exchange of groups with methane | 13 | 0 |
| CN(C)C(C)(C)CC=O + NO → CN(C)C(C)(C)CC=NO + O | oxime formation | -55 | -50 |
| CN(C)C(C)(C)CCO + ClCl → CN(CCl)C(C)(C)CCO + Cl | chlorination of a saturated carbon | -128 | -128 |
| CN(C)C(C)(C)CCO + C → CCC(C)(C)N(C)C + CO | exchange of groups with methane | 37 | 24 |
| CN(C)C(C)(C)CCO → CN(C)C(C)(C)CC=O + [H][H] | loss of hydrogen from the alcohol | 81 | 41 |
| CN(C)C(C)(C)CCO → C=CC(C)(C)N(C)C + O | loss of water | 46 | -4 |
| CN(C)C(C)(C)CCl + O → CN(C)C(C)(C)CO + Cl | exchange of chlorine for hydroxyl | 13 | 15 |
| CN(C)C(C)(C)CCl + ClCl → CN(C)C(C)(C)C(Cl)Cl + Cl | chlorination of a saturated carbon | -107 | -104 |
| CN(C)C(C)(C)CCl + C → CC(C)N(C)C + CCCl | exchange of groups with methane | 12 | -1 |
| CN(C)C(C)(C)CCl + ClCl → CN(C)C(C)(CCl)CCl + Cl | chlorination of a saturated carbon | -116 | -113 |
| CN(C)C(C)(C)CF + ClCl → CN(C)C(C)(C)C(F)Cl + Cl | chlorination of a saturated carbon | -127 | -125 |
| CN(C)C(C)(C)CF + C → CC + CC(CF)N(C)C | exchange of groups with methane | 16 | 8 |
| CN(C)C(C)(C)CF + ClCl → CN(CCl)C(C)(C)CF + Cl | chlorination of a saturated carbon | -146 | -144 |
| CN(C)CC(C)(C)Br → CC(C)=CN(C)C + Br | loss of hydrogen bromide | 78 | 30 |
| CN(C)CC(C)(C)Br → C=C(C)CN(C)C + Br | loss of hydrogen bromide | 73 | 27 |
| CN(C)CC(C)(C)Br + ClCl → CN(C)C(Cl)C(C)(C)Br + Cl | chlorination of a saturated carbon | -132 | -127 |
| CN(C)CC(C)(C)Br + N → CN(C)CC(C)(C)N + Br | exchange of bromine for amino | 20 | 23 |
| CN(C)CC(C)(C)C + ClCl → CN(C)CC(C)(C)CCl + Cl | chlorination of a saturated carbon | -126 | -123 |
| CN(C)CC(C)(C)C + C → CC(C)(C)C + CN(C)C | exchange of groups with methane | 6 | 7 |
| CN(C)CC(C)(C)C + ClCl → CN(C)C(Cl)C(C)(C)C + Cl | chlorination of a saturated carbon | -142 | -139 |